## Geometry and vibrations, computed (isolated molecules, Å, at the energy minimum)

### C#CCCC(=S)OCC1CCC1, C10H14OS

26
C10H14OS
C 1.0808 -2.6288 -1.2083
C 0.4376 -2.9123 -0.2293
C -0.3464 -3.2191 0.9653
C -0.6634 -1.9676 1.7977
C -1.4970 -0.9963 1.0065
S -3.0827 -1.2225 0.6881
O -0.7554 0.0172 0.5846
C -1.3597 0.9990 -0.2748
C -0.2742 1.9291 -0.7416
C 0.6621 2.6044 0.2862
C 1.8129 2.4369 -0.7312
C 0.9782 1.3406 -1.4296
H 1.6462 -2.3913 -2.0748
H 0.2027 -3.9274 1.5856
H -1.2843 -3.6924 0.6734
H 0.2608 -1.4796 2.1034
H -1.2244 -2.2705 2.6787
H -1.8343 0.4776 -1.1070
H -2.1382 1.5153 0.2889
H -0.7356 2.6840 -1.3813
H 0.4110 3.6093 0.6182
H 0.8074 1.9611 1.1525
H 1.9142 3.3192 -1.3611
H 2.7909 2.1593 -0.3463
H 0.9868 1.3007 -2.5168
H 1.2041 0.3541 -1.0271

Frequencies (harmonic, cm-1): 31, 42, 53, 84, 90, 150, 176, 193, 228, 268, 323, 332, 382, 503, 519, 543, 629, 644, 654, 672, 755, 774, 779, 841, 898, 905, 923, 940, 966, 977, 991, 1017, 1059, 1120, 1123, 1156, 1177, 1208, 1236, 1248, 1253, 1258, 1264, 1271, 1279, 1314, 1328, 1360, 1377, 1398, 1416, 1480, 1484, 1486, 1492, 1498, 1521, 2177, 3045, 3055, 3061, 3066, 3067, 3071, 3071, 3099, 3102, 3118, 3126, 3135, 3138, 3462
Zero-point energy: 573.5 kJ/mol
Entropy at 298.15 K (vibrations below 60 cm^-1 counted as 60): 477.4 J/(mol K)
Rotational constants (GHz): 1.096, 0.542, 0.419

### COC(=O)N1CCC[C@H]2CC[C@H](N)O[C@H]21, C10H18N2O3

33
C10H18N2O3
C -1.1753 1.1566 4.2839
O -0.9228 1.4360 2.9054
C -0.7570 0.3305 2.1521
O -0.7904 -0.7917 2.6071
N -0.5926 0.6358 0.8285
C -0.3145 1.9955 0.3682
C -0.8473 2.1802 -1.0434
C -0.2838 1.1178 -1.9778
C -0.6170 -0.2733 -1.4495
C -0.0188 -1.4037 -2.2893
C 1.4970 -1.4864 -2.1248
C 1.8937 -1.5353 -0.6557
N 1.6283 -2.8275 -0.0844
O 1.2879 -0.4371 0.0454
C -0.1343 -0.4354 -0.0131
H -1.2804 2.1255 4.7589
H -2.0869 0.5752 4.3932
H -0.3471 0.6037 4.7181
H 0.7644 2.1745 0.3872
H -0.7876 2.6885 1.0536
H -1.9376 2.1128 -1.0237
H -0.5851 3.1799 -1.3913
H -0.6899 1.2328 -2.9844
H 0.7989 1.2396 -2.0471
H -1.7058 -0.3807 -1.4323
H -0.2730 -1.2590 -3.3405
H -0.4779 -2.3506 -1.9908
H 1.9639 -0.6080 -2.5696
H 1.8946 -2.3645 -2.6320
H 2.9579 -1.3377 -0.5444
H 0.6756 -3.1266 -0.2376
H 1.7855 -2.8078 0.9143
H -0.5226 -1.3595 0.4158

Frequencies (harmonic, cm-1): 43, 78, 100, 124, 144, 164, 174, 197, 210, 286, 302, 309, 345, 365, 372, 407, 444, 474, 490, 546, 576, 652, 695, 726, 790, 804, 829, 843, 857, 887, 908, 925, 935, 970, 1009, 1015, 1022, 1044, 1071, 1097, 1112, 1114, 1148, 1168, 1190, 1191, 1206, 1225, 1235, 1248, 1279, 1298, 1304, 1335, 1351, 1364, 1383, 1385, 1391, 1396, 1397, 1406, 1418, 1438, 1458, 1488, 1490, 1491, 1495, 1496, 1504, 1512, 1514, 1668, 1769, 3020, 3027, 3033, 3037, 3040, 3060, 3066, 3075, 3080, 3083, 3094, 3096, 3113, 3149, 3160, 3175, 3520, 3606
Zero-point energy: 762.8 kJ/mol
Entropy at 298.15 K (vibrations below 60 cm^-1 counted as 60): 487.3 J/(mol K)
Rotational constants (GHz): 0.989, 0.461, 0.351

### COC(=O)N1CCC[C@H]2CC[C@H](N)O[C@@H]21, C10H18N2O3

33
C10H18N2O3
C -1.5676 2.2664 -2.9623
O -1.0092 1.4728 -1.9142
C -1.8503 0.5304 -1.4423
O -2.9659 0.3504 -1.8790
N -1.2799 -0.1821 -0.4309
C -1.9827 -1.3323 0.1159
C -1.2208 -2.6239 -0.1977
C 0.3039 -2.4189 -0.0779
C 0.6038 -1.1739 0.7411
C 2.0730 -0.9111 1.0349
C 2.2239 0.4035 1.7988
C 1.4958 1.5437 1.1036
N 1.5507 2.7353 1.8864
O 0.1292 1.1822 0.8506
C 0.0686 0.0466 0.0054
H -2.4431 2.8029 -2.6063
H -1.8519 1.6428 -3.8056
H -0.7840 2.9601 -3.2459
H -2.9767 -1.3406 -0.3183
H -2.0891 -1.1996 1.1931
H -1.5580 -3.3984 0.4921
H -1.4753 -2.9574 -1.2031
H 0.7466 -2.2970 -1.0698
H 0.7789 -3.2918 0.3705
H 0.0745 -1.2346 1.6972
H 2.6240 -0.8576 0.0904
H 2.5021 -1.7349 1.6068
H 1.7978 0.2969 2.8005
H 3.2724 0.6764 1.9129
H 1.9665 1.7468 0.1335
H 1.0529 3.4795 1.4169
H 1.0925 2.5812 2.7757
H 0.6978 0.2363 -0.8734

Frequencies (harmonic, cm-1): 43, 73, 87, 106, 131, 138, 171, 192, 229, 249, 294, 316, 328, 364, 394, 414, 420, 441, 506, 524, 538, 599, 643, 712, 780, 789, 847, 852, 861, 890, 910, 931, 965, 998, 1012, 1026, 1056, 1075, 1090, 1097, 1131, 1145, 1153, 1189, 1192, 1198, 1219, 1225, 1236, 1254, 1282, 1287, 1313, 1336, 1338, 1359, 1365, 1367, 1380, 1389, 1402, 1413, 1428, 1451, 1456, 1482, 1490, 1493, 1495, 1503, 1510, 1513, 1518, 1672, 1772, 2990, 2995, 3017, 3025, 3033, 3036, 3052, 3056, 3064, 3078, 3082, 3103, 3103, 3146, 3154, 3172, 3508, 3594
Zero-point energy: 761.2 kJ/mol
Entropy at 298.15 K (vibrations below 60 cm^-1 counted as 60): 494.8 J/(mol K)
Rotational constants (GHz): 0.783, 0.518, 0.352